Dissociation curves (computed, gas phase, molecules kept rigid in the shapes that they have in contact, zero with the same shapes far apart, from a machine-learned potential, ±0.004 eV)

CC(=S)C#N and CN, C···N:

distance (Å)	energy (eV)
2.63	-0.153
2.83	-0.229
3.03	-0.248
3.23	-0.237
3.43	-0.213
3.73	-0.172
4.03	-0.134
4.53	-0.087
5.03	-0.057
6.03	-0.028
7.03	-0.015
9.03	-0.006

N#CC[C@@H]1CS1 and CC(C)=O, C···C:

distance (Å)	energy (eV)
2.83	-0.195
3.03	-0.313
3.23	-0.341
3.43	-0.326
3.63	-0.292
3.93	-0.235
4.23	-0.185
4.73	-0.122
5.23	-0.083
6.23	-0.041
7.23	-0.023
9.23	-0.010